Calculated positions (Å) and forces (eV/Å, ±0.009), one bond to hydrogen stretched or pressed. Atoms in the order of the SMILES, hydrogens last

molecule	bond	relaxed length (Å)	length (Å)	force on H, away from its neighbour (eV/Å)	energy above the relaxed shape (eV)
C#CCCSC(C)=O	C7–H15	1.09	1.19	-2.65	0.16

C#CCCSC(C)=O

atom	x (Å)	y (Å)	z (Å)	Fx (eV/Å)	Fy (eV/Å)	Fz (eV/Å)
C1	-0.58	3.82	0.87	-0.01	-0.09	0.00
C2	-0.70	2.62	0.79	0.01	0.07	0.00
C3	-0.84	1.17	0.64	0.02	0.02	0.02
C4	-0.48	0.74	-0.78	-0.03	-0.01	-0.01
S5	-0.69	-1.03	-1.03	0.01	0.01	0.00
C6	0.82	-1.60	-0.28	-0.09	0.00	-0.08
C7	0.95	-3.10	-0.28	-1.39	-1.04	-1.62
O8	1.64	-0.86	0.18	0.01	-0.04	0.01
H9	-0.47	4.87	0.96	0.00	0.03	0.00
H10	-1.87	0.88	0.87	-0.01	-0.02	0.00
H11	-0.19	0.67	1.35	-0.01	0.00	-0.01
H12	-1.13	1.23	-1.51	0.00	0.00	0.00
H13	0.55	0.99	-1.00	0.02	0.01	-0.01
H14	0.76	-3.46	0.73	-0.10	-0.06	-0.06
H15	0.21	-3.62	-1.05	1.60	1.15	1.77
H16	1.98	-3.36	-0.54	-0.04	-0.01	-0.02